Heats of reaction, calculated (isolated molecules, 298.15 K, ±2 kJ/mol):

| reaction | type | heat of reaction (kJ/mol) |
| --- | --- | --- |
| FC1=NNCC1 + chlorine (ClCl) = FC1=NNC(Cl)C1 + hydrogen chloride (Cl) | chlorination of a saturated carbon | -138.3 |
| FC1=NNCC1 + chlorine (ClCl) = FC1=NNCC1Cl + hydrogen chloride (Cl) | chlorination of a saturated carbon | -111.2 |
| FC1=NNCC1 + hydrogen ([H][H]) = FC1CCNN1 | hydrogenation of the C=N bond | -82.5 |